Bond dissociation enthalpy by substituent, calculated (isolated molecules, 298.15 K, ±3 kJ/mol):

| substituent | molecule | product | bond dissociation enthalpy (kJ/mol) |
| --- | --- | --- | --- |
| phenoxy | Nc1ccc(NC(=O)NOc2ccccc2)cc1 | Nc1ccc(N[C]=O)cc1 + [NH]Oc1ccccc1 | 321 |
| methoxy | CONC(=O)Nc1ccc(N)cc1 | CO[NH] + Nc1ccc(N[C]=O)cc1 | 317 |
| ethyl | CCNC(=O)Nc1ccc(N)cc1 | CC[NH] + Nc1ccc(N[C]=O)cc1 | 392 |
| nitro | Nc1ccc(NC(=O)N[N+](=O)[O-])cc1 | Nc1ccc(N[C]=O)cc1 + [NH][N+](=O)[O-] | 389 |
| benzyl | Nc1ccc(NC(=O)NCc2ccccc2)cc1 | Nc1ccc(N[C]=O)cc1 + [NH]Cc1ccccc1 | 392 |
| H | NC(=O)Nc1ccc(N)cc1 | [NH2] + Nc1ccc(N[C]=O)cc1 | 403 |

| substituent | molecule | product | bond dissociation enthalpy (kJ/mol) |
| --- | --- | --- | --- |
| isopropyl | CC(C)c1cccnc1[N+](=O)[O-] | CC(C)c1c[c]cnc1[N+](=O)[O-] + [H] | 477 |
| hydroxymethyl | O=[N+]([O-])c1ncccc1CO | O=[N+]([O-])c1nc[c]cc1CO + [H] | 478 |
| phenyl | O=[N+]([O-])c1ncccc1-c1ccccc1 | O=[N+]([O-])c1nc[c]cc1-c1ccccc1 + [H] | 477 |
| fluoro | O=[N+]([O-])c1ncccc1F | O=[N+]([O-])c1nc[c]cc1F + [H] | 478 |
| hydroxy | O=[N+]([O-])c1ncccc1O | O=[N+]([O-])c1nc[c]cc1O + [H] | 476 |
| methoxy | COc1cccnc1[N+](=O)[O-] | COc1c[c]cnc1[N+](=O)[O-] + [H] | 476 |
| benzyl | O=[N+]([O-])c1ncccc1Cc1ccccc1 | O=[N+]([O-])c1nc[c]cc1Cc1ccccc1 + [H] | 477 |
| ethynyl | C#Cc1cccnc1[N+](=O)[O-] | C#Cc1c[c]cnc1[N+](=O)[O-] + [H] | 479 |
| bromo | O=[N+]([O-])c1ncccc1Br | O=[N+]([O-])c1nc[c]cc1Br + [H] | 478 |
| methoxycarbonyl | COC(=O)c1cccnc1[N+](=O)[O-] | COC(=O)c1c[c]cnc1[N+](=O)[O-] + [H] | 480 |
| acetamido | CC(=O)Nc1cccnc1[N+](=O)[O-] | CC(=O)Nc1c[c]cnc1[N+](=O)[O-] + [H] | 476 |
| amino | Nc1cccnc1[N+](=O)[O-] | Nc1c[c]cnc1[N+](=O)[O-] + [H] | 475 |